Bond dissociation enthalpies of CC(=O)c1cccc2cc(CO)[nH]c12 (computed, isolated molecules, 298.15 K, ±0.6 kcal/mol)

bond	radicals formed	bond dissociation enthalpy (kcal/mol)
C-C	[CH3] (methyl radical) + O=[C]c1cccc2cc(CO)[nH]c12	86.4
C-C	C[C]=O (acetyl radical) + OCc1cc2ccc[c]c2[nH]1	103.9
C-C	CC(=O)c1cccc2c[c][nH]c12 + [CH2]O	107.3
C-O	[CH2]c1cc2cccc(C(C)=O)c2[nH]1 + [OH] (hydroxyl radical)	78.6
C-H	[CH2]C(=O)c1cccc2cc(CO)[nH]c12 + [H] (hydrogen atom)	96.6
C-H	CC(=O)c1[c]ccc2cc(CO)[nH]c12 + [H] (hydrogen atom)	112.3
C-H	CC(=O)c1c[c]cc2cc(CO)[nH]c12 + [H] (hydrogen atom)	113.3
C-H	CC(=O)c1cc[c]c2cc(CO)[nH]c12 + [H] (hydrogen atom)	112.9
C-H	CC(=O)c1cccc2[c]c(CO)[nH]c12 + [H] (hydrogen atom)	120.0
C-H	CC(=O)c1cccc2cc([CH]O)[nH]c12 + [H] (hydrogen atom)	82.3
O-H	CC(=O)c1cccc2cc(C[O])[nH]c12 + [H] (hydrogen atom)	105.8
N-H	CC(=O)c1cccc2c1[N]C(CO)=C2 + [H] (hydrogen atom)	97.8